Geometry and vibrations (computed, gas phase, Å, at the energy minimum)

**C#CCSC(=O)Cc1ccc(Cl)cc1, C11H9ClOS**

23
C#CCSC(=O)Cc1ccc(Cl)cc1 C11H9ClOS
C 1.9649 -4.8116 -1.7847
C 2.0233 -3.8036 -1.1284
C 2.0765 -2.5864 -0.3344
S 0.4126 -2.2019 0.2831
C 0.8191 -0.7224 1.1611
O 1.9441 -0.2938 1.2487
C -0.3903 -0.0185 1.7465
C -0.8492 1.0672 0.8052
C -0.0860 2.2234 0.6415
C -0.4813 3.2150 -0.2458
C -1.6509 3.0443 -0.9759
Cl -2.1515 4.2780 -2.0821
C -2.4238 1.9017 -0.8329
C -2.0141 0.9162 0.0583
H 1.9230 -5.6993 -2.3655
H 2.7402 -2.6981 0.5196
H 2.4219 -1.7417 -0.9261
H -1.1936 -0.7342 1.9181
H -0.0808 0.4035 2.7018
H 0.8292 2.3435 1.2054
H 0.1067 4.1116 -0.3729
H -3.3287 1.7863 -1.4104
H -2.6113 0.0209 0.1698

Frequencies (harmonic, cm-1): 14, 21, 36, 54, 97, 103, 150, 204, 233, 287, 313, 340, 374, 389, 414, 439, 492, 518, 586, 642, 652, 664, 666, 696, 756, 770, 822, 841, 860, 896, 943, 963, 975, 983, 1036, 1057, 1120, 1125, 1176, 1198, 1213, 1226, 1267, 1302, 1316, 1343, 1440, 1462, 1479, 1531, 1622, 1646, 1738, 2182, 3063, 3080, 3122, 3133, 3182, 3190, 3213, 3214, 3463
Zero-point energy: 104.8 kcal/mol
Entropy at 298.15 K (vibrations below 60 cm^-1 counted as 60): 503.2 J/(mol K)
Rotational constants (GHz): 1.111, 0.217, 0.202

**C=C(C)CC(=O)SCC(F)F, C7H10F2OS**

21
C=C(C)CC(=O)SCC(F)F C7H10F2OS
C -0.7286 -2.6490 -0.5441
C -1.3607 -1.5000 -0.2998
C -2.2239 -1.2817 0.9049
C -1.2188 -0.3321 -1.2476
C -0.3381 0.7322 -0.6281
O -0.6901 1.4671 0.2624
S 1.3003 0.7607 -1.3131
C 1.9971 2.0620 -0.2876
C 2.4315 1.5506 1.0624
F 3.4593 0.6752 0.9239
F 2.8964 2.5966 1.7953
H -0.8165 -3.4870 0.1329
H -0.1118 -2.7782 -1.4229
H -1.8842 -0.4167 1.4744
H -3.2525 -1.0763 0.6027
H -2.2195 -2.1567 1.5507
H -2.1907 0.1284 -1.4330
H -0.7916 -0.6605 -2.1939
H 2.8620 2.4661 -0.8094
H 1.2453 2.8353 -0.1513
H 1.6350 1.0642 1.6212

Frequencies (harmonic, cm-1): 26, 36, 57, 60, 79, 173, 189, 193, 247, 305, 365, 418, 420, 456, 459, 520, 564, 597, 681, 771, 802, 847, 851, 922, 945, 991, 1021, 1048, 1075, 1086, 1102, 1153, 1213, 1237, 1282, 1308, 1316, 1393, 1419, 1419, 1447, 1454, 1474, 1488, 1504, 1704, 1742, 3034, 3052, 3087, 3100, 3116, 3123, 3134, 3146, 3157, 3236
Zero-point energy: 101.6 kcal/mol
Entropy at 298.15 K (vibrations below 60 cm^-1 counted as 60): 471.1 J/(mol K)
Rotational constants (GHz): 1.572, 0.475, 0.470

**C=C(C)CC(=O)SCN(C)C, C8H15NOS**

26
C=C(C)CC(=O)SCN(C)C C8H15NOS
C 1.8231 -0.0576 2.4252
C 1.1972 -1.1056 1.8867
C 0.0056 -1.7558 2.5209
C 1.6566 -1.6851 0.5697
C 0.6605 -1.3234 -0.5150
O -0.3641 -1.9352 -0.7005
S 1.1380 0.1206 -1.4319
C -0.4037 0.3860 -2.4289
N -1.3427 1.3187 -1.8977
C -1.9263 0.8977 -0.6361
C -0.8197 2.6695 -1.8182
H 1.4898 0.3686 3.3616
H 2.6785 0.3961 1.9441
H -0.2898 -1.2296 3.4256
H -0.8378 -1.7772 1.8301
H 0.2285 -2.7930 2.7773
H 1.6918 -2.7740 0.6244
H 2.6418 -1.3010 0.3107
H -0.0511 0.7277 -3.3991
H -0.8510 -0.6017 -2.5136
H -2.7370 1.5770 -0.3787
H -1.1942 0.9055 0.1842
H -2.3222 -0.1102 -0.7340
H -0.0147 2.7622 -1.0765
H -1.6235 3.3484 -1.5397
H -0.4336 2.9714 -2.7907

Frequencies (harmonic, cm-1): 24, 33, 60, 80, 115, 164, 186, 204, 220, 250, 269, 303, 384, 403, 417, 442, 459, 487, 514, 607, 649, 678, 765, 842, 846, 917, 918, 950, 991, 1024, 1074, 1075, 1081, 1091, 1123, 1175, 1186, 1213, 1291, 1299, 1314, 1338, 1367, 1418, 1444, 1452, 1453, 1474, 1479, 1486, 1487, 1500, 1503, 1511, 1526, 1702, 1735, 2963, 2970, 3034, 3054, 3078, 3080, 3086, 3098, 3120, 3126, 3132, 3140, 3144, 3148, 3234
Zero-point energy: 139.2 kcal/mol
Entropy at 298.15 K (vibrations below 60 cm^-1 counted as 60): 481.6 J/(mol K)
Rotational constants (GHz): 1.465, 0.572, 0.551

**C=C(C)CC(=O)SCc1ccco1, C10H12O2S**

25
C=C(C)CC(=O)SCc1ccco1 C10H12O2S
C 2.2241 0.1229 2.3205
C 2.1683 -0.6258 1.2178
C 1.7368 -2.0602 1.2281
C 2.5386 -0.0447 -0.1256
C 1.3028 0.1042 -0.9891
O 0.7794 -0.8150 -1.5719
S 0.6757 1.7616 -1.0229
C -0.8308 1.4543 -1.9919
C -1.9476 0.9421 -1.1721
C -2.4038 -0.3081 -0.9053
C -3.5015 -0.1477 0.0003
C -3.6203 1.1845 0.2135
O -2.6809 1.8691 -0.4933
H 1.9573 -0.2872 3.2845
H 2.5359 1.1575 2.2852
H 2.5337 -2.6998 0.8446
H 1.4847 -2.3835 2.2355
H 0.8729 -2.2103 0.5806
H 3.0210 0.9233 0.0017
H 3.2140 -0.7178 -0.6560
H -1.0894 2.4040 -2.4545
H -0.5672 0.7314 -2.7592
H -1.9940 -1.2200 -1.3013
H -4.1179 -0.9170 0.4295
H -4.2916 1.7822 0.8012

Frequencies (harmonic, cm-1): 14, 28, 48, 61, 68, 126, 171, 185, 208, 271, 332, 356, 401, 420, 459, 512, 600, 611, 629, 680, 721, 742, 751, 769, 832, 845, 855, 882, 901, 919, 945, 956, 992, 1026, 1030, 1075, 1087, 1101, 1162, 1190, 1216, 1245, 1280, 1302, 1305, 1315, 1419, 1427, 1441, 1453, 1473, 1487, 1502, 1544, 1639, 1703, 1736, 3034, 3052, 3087, 3100, 3116, 3133, 3146, 3153, 3236, 3261, 3272, 3292
Zero-point energy: 124.8 kcal/mol
Entropy at 298.15 K (vibrations below 60 cm^-1 counted as 60): 490.5 J/(mol K)
Rotational constants (GHz): 1.086, 0.441, 0.392

**C=C(C)CSC(=O)CCCO, C8H14O2S**

25
C=C(C)CSC(=O)CCCO C8H14O2S
C -0.5736 -3.3707 -2.1700
C -0.2504 -2.1547 -1.7244
C -1.1372 -0.9602 -1.8999
C 1.0559 -1.9267 -1.0238
S 0.8368 -1.4760 0.7198
C 1.0691 0.2747 0.6355
O 1.3018 0.8721 -0.3910
C 0.9956 0.9416 1.9927
C 0.5429 2.3930 1.9074
C -0.9481 2.5250 1.6480
O -1.3827 1.7767 0.5239
H -1.5054 -3.5465 -2.6889
H 0.0873 -4.2155 -2.0300
H -0.6264 -0.1909 -2.4815
H -2.0581 -1.2329 -2.4104
H -1.3923 -0.5173 -0.9355
H 1.6728 -2.8221 -1.0377
H 1.6058 -1.0958 -1.4674
H 0.3437 0.3582 2.6450
H 2.0034 0.8818 2.4101
H 1.1054 2.8935 1.1176
H 0.7757 2.9041 2.8428
H -1.2110 3.5807 1.5378
H -1.5110 2.1289 2.4931
H -0.7999 1.9791 -0.2131

Frequencies (harmonic, cm-1): 38, 55, 57, 68, 114, 138, 192, 209, 219, 276, 302, 315, 382, 394, 428, 490, 505, 520, 542, 679, 720, 774, 837, 852, 886, 903, 916, 933, 996, 1011, 1036, 1039, 1072, 1098, 1122, 1180, 1200, 1233, 1266, 1298, 1324, 1364, 1386, 1403, 1419, 1436, 1445, 1460, 1462, 1484, 1488, 1506, 1523, 1703, 1729, 3020, 3031, 3042, 3050, 3060, 3082, 3090, 3095, 3103, 3129, 3131, 3143, 3233, 3810
Zero-point energy: 132.2 kcal/mol
Entropy at 298.15 K (vibrations below 60 cm^-1 counted as 60): 479.3 J/(mol K)
Rotational constants (GHz): 1.709, 0.552, 0.472

**C=C(C)CSC(=O)CNC(C)=O, C8H13NO2S**

25
C=C(C)CSC(=O)CNC(C)=O C8H13NO2S
C -1.0686 -4.1152 -1.8903
C -0.8603 -2.8328 -1.5850
C 0.1388 -1.9771 -2.3014
C -1.6521 -2.1755 -0.4942
S -0.6252 -1.6634 0.9135
C -0.4062 0.0462 0.5377
O -0.9087 0.6083 -0.4080
C 0.4917 0.7572 1.5272
N 0.5159 2.1587 1.2180
C 1.2989 3.0073 1.9294
C 1.2758 4.4485 1.4873
O 1.9767 2.6179 2.8651
H -1.7951 -4.7106 -1.3544
H -0.5196 -4.5957 -2.6878
H 0.6224 -2.5308 -3.1027
H 0.9083 -1.6267 -1.6115
H -0.3415 -1.0914 -2.7186
H -2.4024 -2.8503 -0.0892
H -2.1354 -1.2637 -0.8465
H 1.4920 0.3206 1.4742
H 0.1303 0.5794 2.5418
H -0.0049 2.4615 0.4133
H 1.0776 5.0717 2.3553
H 2.2609 4.7104 1.1068
H 0.5308 4.6455 0.7199

Frequencies (harmonic, cm-1): 19, 31, 47, 52, 55, 76, 110, 163, 189, 198, 215, 263, 300, 392, 421, 453, 461, 506, 511, 520, 627, 641, 678, 769, 784, 837, 892, 921, 984, 987, 997, 1010, 1035, 1044, 1062, 1069, 1183, 1201, 1242, 1264, 1269, 1323, 1375, 1409, 1417, 1443, 1461, 1481, 1487, 1489, 1499, 1501, 1545, 1703, 1730, 1746, 3035, 3042, 3059, 3064, 3076, 3097, 3133, 3135, 3142, 3146, 3153, 3236, 3636
Zero-point energy: 127.3 kcal/mol
Entropy at 298.15 K (vibrations below 60 cm^-1 counted as 60): 515.8 J/(mol K)
Rotational constants (GHz): 2.284, 0.302, 0.288